# Computed tautomeric equilibria (gas phase, 298.15 K, ±0.3 to 0.7 kcal/mol)

tautomer A	tautomer B	ΔH (A to B) (kcal/mol)	ΔG (A to B) (kcal/mol)
OC(=S)Cc1ccco1	O=C(S)Cc1ccco1	-5.6	-5.9
C=C(O)OC1CCC(=O)C(C2CC2)C1	CC(=O)OC1CCC(=O)C(C2CC2)C1	-27.0	-27.5
CC(=O)OC1CCC(O)=C(C2CC2)C1	CC(=O)OC1CCC(=O)C(C2CC2)C1	-7.1	-7.0
CC(=O)OC1CC=C(O)C(C2CC2)C1	CC(=O)OC1CCC(=O)C(C2CC2)C1	-10.1	-10.0
C=C(O)OC1CC=C(O)C(C2CC2)C1	CC(=O)OC1CCC(=O)C(C2CC2)C1	-35.8	-36.9
CC(C)c1csc(=S)[nH]1	CC(C)c1csc(S)n1	2.6	1.9
CC(=NO)c1ccc(C#N)cc1	CC(N=O)c1ccc(C#N)cc1	19.2	18.8
C=C(O)Nc1csc(OC(C)=O)n1	CC(=O)Nc1csc(OC(C)=O)n1	-25.6	-26.0
C=C(O)Oc1nc(NC(C)=O)cs1	CC(=O)Nc1csc(OC(C)=O)n1	-22.4	-23.2
CC(=O)Oc1nc(N=C(C)O)cs1	CC(=O)Nc1csc(OC(C)=O)n1	-7.4	-8.1
C=C(O)Oc1nc(N=C(C)O)cs1	CC(=O)Nc1csc(OC(C)=O)n1	-30.7	-32.3
OC(=CC1CCCCC1)c1ccccn1	O=C(CC1CCCCC1)c1ccccn1	-6.1	-6.0
C=CCN=C(O)OCCc1ccccc1	C=CCNC(=O)OCCc1ccccc1	-19.5	-19.7
C=CCS(=O)(=O)NC=CO	C=CCS(=O)(=O)NCC=O	-5.5	-5.8
OC=C1NC1F	O=CC1NC1F	-21.4	-20.9
C=C(O)OCN=C(O)c1cccc(C=O)c1	CC(=O)OCNC(=O)c1cccc(C=O)c1	-40.4	-40.8
CC(=O)OCN=C(O)c1cccc(C=O)c1	CC(=O)OCNC(=O)c1cccc(C=O)c1	-11.5	-12.2
C=C(O)OCNC(=O)c1cccc(C=O)c1	CC(=O)OCNC(=O)c1cccc(C=O)c1	-27.4	-28.1
COC(=O)Oc1cn[nH]n1	COC(=O)Oc1c[nH]nn1	2.8	2.9
COC(=O)Oc1cnn[nH]1	COC(=O)Oc1c[nH]nn1	-1.9	-1.9